Electron affinities of radicals (computed, gas phase, 298.15 K, ±0.02 eV)

radical,anion,electron affinity (eV)
CN(C)C[N]C(=O)CN,CN(C)C[N-]C(=O)CN,2.862
CN(C)CNC(=O)[CH]N,CN(C)CNC(=O)[CH-]N,0.923
[O]Cc1coc(Cc2ccccc2)n1,[O-]Cc1coc(Cc2ccccc2)n1,2.167
[CH2]C(=O)CC(=O)c1cccc(F)c1,[CH2-]C(=O)CC(=O)c1cccc(F)c1,2.433
CC(=O)[CH]C(=O)c1cccc(F)c1,CC(=O)[CH-]C(=O)c1cccc(F)c1,3.102
[CH2]S(=O)(=O)c1ccc2nc(C(=O)O)[nH]c2c1,[CH2-]S(=O)(=O)c1ccc2nc(C(=O)O)[nH]c2c1,2.711
CS(=O)(=O)c1ccc2nc(C([O])=O)[nH]c2c1,CS(=O)(=O)c1ccc2nc(C(=O)[O-])[nH]c2c1,4.483
CS(=O)(=O)c1ccc2c(c1)[N]C(C(=O)O)=N2,CS(=O)(=O)c1ccc2nc(C(=O)O)[n-]c2c1,4.494
C=Cc1cccc(S(=O)(=O)[N]CCN)c1,C=Cc1cccc(S(=O)(=O)[N-]CCN)c1,3.313
[CH2]C(=O)c1ncccc1C(C)C,[CH2-]C(=O)c1ncccc1C(C)C,2.061
C=CC(CC[NH])=NC,C=CC(CC[NH-])=NC,1.094